# Heats of reaction, computed (isolated molecules, 298.15 K, machine-learned potential, ±0.6 kcal/mol)

| reaction | reaction enthalpy (kcal/mol) |
| --- | --- |
| N#CCCCF + C -> CC#N + CCCF | 1.8 |
| N#CCCCP(=O)(O)O + ClCl -> N#CCCC(Cl)P(=O)(O)O + Cl | -25.6 |